Calculated bond lengths and angles (isolated molecules, atoms numbered as in the SMILES, hydrogens last)

CO[C@@H]1N[C@H]1C(=O)OC/C=N\O

bond	length (Å)
C1-O2	1.420
O2-C3	1.373
C3-N4	1.446
N4-C5	1.474
C5-C6	1.483
C6=O7	1.206
C6-O8	1.339
O8-C9	1.434
C9-C10	1.491
C10=N11	1.273
N11-O12	1.403
C5-C3	1.478

angle	value (degrees)
C1-O2-C3	111.3
O2-C3-N4	116.7
O2-C3-C5	117.2
N4-C3-C5	60.5
C3-N4-C5	60.8
N4-C5-C6	116.6
N4-C5-C3	58.7
C6-C5-C3	116.4
C5-C6-O7	124.1
C5-C6-O8	111.8
O7-C6-O8	124.2
C6-O8-C9	114.6
O8-C9-C10	106.5
C9-C10-N11	124.3

CS(=O)(=O)c1ccc(NC(=O)N[C@@]23CCO[C@@H]2CCCN3)cc1

bond	length (Å)
C1-S2	1.769
S2=O3	1.434
S2=O4	1.434
S2-C5	1.757
C5:C6	1.390
C6:C7	1.388
C7:C8	1.399
C8-N9	1.393
N9-C10	1.373
C10=O11	1.215
C10-N12	1.392
N12-C13	1.458
C13-C14	1.536
C14-C15	1.535
C15-O16	1.440
O16-C17	1.417
C17-C18	1.523
C18-C19	1.524
C19-C20	1.523
C20-N21	1.466
C8:C22	1.402
C22:C23	1.383
C23:C5	1.392
C17-C13	1.534
N21-C13	1.463

angle	value (degrees)
C1-S2-O3	107.4
C1-S2-O4	107.4
C1-S2-C5	103.7
O3-S2-O4	120.7
O3-S2-C5	108.3
O4-S2-C5	108.1
S2-C5-C6	119.9
S2-C5-C23	119.6
C6-C5-C23	120.5
C5-C6-C7	120.5
C6-C7-C8	119.3
C7-C8-N9	123.8
C7-C8-C22	119.7
N9-C8-C22	116.4

CS(=O)(=O)c1ccc(NC(=O)N[C@@]23CCO[C@H]2CCCN3)cc1

bond	length (Å)
C1-S2	1.768
S2=O3	1.433
S2=O4	1.434
S2-C5	1.758
C5:C6	1.391
C6:C7	1.383
C7:C8	1.400
C8-N9	1.397
N9-C10	1.386
C10=O11	1.219
C10-N12	1.365
N12-C13	1.477
C13-C14	1.526
C14-C15	1.548
C15-O16	1.445
O16-C17	1.416
C17-C18	1.505
C18-C19	1.535
C19-C20	1.526
C20-N21	1.468
C8:C22	1.398
C22:C23	1.388
C23:C5	1.390
C17-C13	1.524
N21-C13	1.433

angle	value (degrees)
C1-S2-O3	107.4
C1-S2-O4	107.5
C1-S2-C5	103.5
O3-S2-O4	120.7
O3-S2-C5	108.4
O4-S2-C5	108.0
S2-C5-C6	119.5
S2-C5-C23	120.0
C6-C5-C23	120.5
C5-C6-C7	119.2
C6-C7-C8	120.7
C7-C8-N9	116.8
C7-C8-C22	119.8
N9-C8-C22	123.5

COC[C@@](C[C@H](O)C(C)=O)(CC(C)(C)C)n1nnnc1CN

bond	length (Å)
C1-O2	1.418
O2-C3	1.415
C3-C4	1.530
C4-C5	1.536
C5-C6	1.528
C6-O7	1.412
C6-C8	1.530
C8-C9	1.499
C8=O10	1.212
C4-C11	1.543
C11-C12	1.547
C12-C13	1.531
C12-C14	1.528
C12-C15	1.533
C4-N16	1.482
N16:N17	1.349
N17:N18	1.287
N18:N19	1.349
N19:C20	1.321
C20-C21	1.494
C21-N22	1.464
C20:N16	1.350

angle	value (degrees)
C1-O2-C3	111.7
O2-C3-C4	109.2
C3-C4-C5	110.6
C3-C4-C11	106.2
C3-C4-N16	105.9
C5-C4-C11	113.5
C5-C4-N16	109.8
C11-C4-N16	110.5
C4-C5-C6	114.6
C5-C6-O7	113.6
C5-C6-C8	109.8
O7-C6-C8	109.3
C6-C8-C9	117.7
C6-C8-O10	119.5

C#CCC(=O)/C=C/[C@@H](O)CC

bond	length (Å)
C1#C2	1.205
C2-C3	1.459
C3-C4	1.526
C4=O5	1.212
C4-C6	1.482
C6=C7	1.335
C7-C8	1.496
C8-O9	1.418
C8-C10	1.523
C10-C11	1.521

angle	value (degrees)
C1-C2-C3	178.4
C2-C3-C4	113.0
C3-C4-O5	120.1
C3-C4-C6	116.7
O5-C4-C6	123.2
C4-C6-C7	120.5
C6-C7-C8	125.0
C7-C8-O9	113.0
C7-C8-C10	110.6
O9-C8-C10	107.1
C8-C10-C11	112.4

C#CCC(=O)/C=C\[C@@H](O)CC

bond	length (Å)
C1#C2	1.204
C2-C3	1.459
C3-C4	1.525
C4=O5	1.218
C4-C6	1.474
C6=C7	1.342
C7-C8	1.511
C8-O9	1.418
C8-C10	1.516
C10-C11	1.520

angle	value (degrees)
C1-C2-C3	178.8
C2-C3-C4	113.7
C3-C4-O5	119.3
C3-C4-C6	117.0
O5-C4-C6	123.7
C4-C6-C7	124.1
C6-C7-C8	126.2
C7-C8-O9	110.8
C7-C8-C10	111.0
O9-C8-C10	107.9
C8-C10-C11	112.5